## Computed reaction thermochemistry (isolated molecules, 298.15 K, from a machine-learned potential, ±3 kJ/mol)

reaction	type	reaction enthalpy (kJ/mol)
C=CCC1C(=O)NC1SC + Br ⇌ CSC1NC(=O)C1CCCBr	addition of hydrogen bromide to the C=C bond	-69.6
C=CCC1C(=O)NC1SC + BrBr ⇌ CSC1NC(=O)C1CC(Br)CBr	addition of bromine to the C=C bond	-123.4